Bond strengths (calculated, isolated molecules, 298.15 K, ±0.5 kcal/mol)

**CCC#CCCl**

bond: radicals formed; bond dissociation enthalpy (kcal/mol)
C-C: [CH2]C + [C]#CCCl; 125.4
C-C: [C]#CCC + [CH2]Cl; 119.9
C-H: [CH2]CC#CCCl + [H]; 102.4
C-H: C[CH]C#CCCl + [H]; 88.2
C-H: CCC#C[CH]Cl + [H]; 86.9
C-C: [CH3] + [CH2]C#CCCl; 78.7
C-Cl: [CH2]C#CCC + [Cl]; 70.1

**COCCC(O)Oc1ccccc1**

C-H: COCCC(O)Oc1cc[c]cc1 + [H]; 113.5
C-H: COCCC(O)Oc1[c]cccc1 + [H]; 113.4
C-H: COCCC(O)Oc1c[c]ccc1 + [H]; 112.3
O-H: COCCC([O])Oc1ccccc1 + [H]; 109.9
C-O: COCCC([O])O + [c]1ccccc1; 102.8
C-H: COC[CH]C(O)Oc1ccccc1 + [H]; 102.6
C-O: COCC[CH]Oc1ccccc1 + [OH]; 101.9
C-H: [CH2]OCCC(O)Oc1ccccc1 + [H]; 97.2
C-H: COCC[C](O)Oc1ccccc1 + [H]; 96.6
C-H: CO[CH]CC(O)Oc1ccccc1 + [H]; 96.0
C-C: [CH2]COC + O[CH]Oc1ccccc1; 93.2
C-C: [CH2]OC + [CH2]C(O)Oc1ccccc1; 90.9
C-O: C[O] + [CH2]CC(O)Oc1ccccc1; 88.3
C-O: [CH3] + [O]CCC(O)Oc1ccccc1; 85.0
C-O: COCC[CH]O + [O]c1ccccc1; 70.7

**CCC(C)(C)C1CO1**

C-H: CCC(C)(C)C1[CH]O1 + [H]; 103.2
C-H: CCC(C)(C)[C]1CO1 + [H]; 102.1
C-H: [CH2]C(C)(CC)C1CO1 + [H]; 101.5
C-H: [CH2]CC(C)(C)C1CO1 + [H]; 101.1
C-H: C[CH]C(C)(C)C1CO1 + [H]; 99.2
C-C: CC[C](C)C + [CH]1CO1; 93.4
C-C: [CH3] + [CH2]C(C)(C)C1CO1; 89.0
C-C: CC[C](C)C1CO1 + [CH3]; 84.9
C-C: [CH2]C + C[C](C)C1CO1; 83.3

**ONc1nnsc1CS**

C-C: ONc1[c]snn1 + [CH2]S; 98.2
C-N: [NH]O + SCc1[c]nns1; 88.9
S-H: ONc1nnsc1C[S] + [H]; 88.4
C-H: ONc1nnsc1[CH]S + [H]; 82.7
N-H: O[N]c1nnsc1CS + [H]; 76.6
O-H: [O]Nc1nnsc1CS + [H]; 72.7
C-S: [CH2]c1snnc1NO + [SH]; 60.2
N-O: [OH] + [NH]c1nnsc1CS; 47.5